Tautomers (calculated, isolated molecules, 298.15 K, machine-learned potential, ±3 kJ/mol):

tautomer A	tautomer B	ΔH (A to B) (kJ/mol)	ΔG (A to B) (kJ/mol)
C=C(O)OC1COC(=C(O)N=[N+]=[N-])C1	CC(=O)OC1COC(C(=O)N=[N+]=[N-])C1	-185.0	-183.6
C=C(O)OC1COC(C(=O)N=[N+]=[N-])C1	CC(=O)OC1COC(C(=O)N=[N+]=[N-])C1	-107.5	-112.9
CC(=O)OC1COC(=C(O)N=[N+]=[N-])C1	CC(=O)OC1COC(C(=O)N=[N+]=[N-])C1	-69.4	-66.7
C=CC(C)CN=C(C)O	C=CC(C)CNC(C)=O	-57.3	-59.1
C=CC(C)CNC(=C)O	C=CC(C)CNC(C)=O	-107.8	-112.0